Geometry (calculated, isolated molecules, Å, at the energy minimum)

**c1ccc2c(OC[C@H]3CCCCO3)ccnc2c1, C15H17NO2**

35
C15H17NO2
H 0.208 4.581 4.231
H 0.383 0.971 -3.801
H -1.381 -2.512 -2.606
N 1.353 0.264 3.613
O -1.378 0.157 0.458
C -0.862 3.650 2.601
H 1.501 2.538 4.792
H 1.434 -1.110 -4.772
H 0.218 -1.916 1.319
H -1.564 -1.893 0.210
H 1.502 0.186 -2.673
H 1.669 -2.434 -2.719
C 0.590 -1.170 -4.083
C -1.053 2.504 1.871
C -0.321 1.336 2.185
H 0.600 -0.984 -0.870
H 1.765 -1.689 3.204
C -1.492 -0.981 -0.386
C 0.692 -2.417 -3.210
C -0.476 0.121 1.458
C 0.608 1.350 3.251
C 1.171 -0.830 2.914
H -1.755 2.476 1.052
H -2.427 -0.839 -0.925
H 0.622 -3.320 -3.815
H -0.264 -3.229 -1.441
C 0.065 3.671 3.666
C -0.364 -1.079 -1.388
H -1.422 4.543 2.361
H -0.324 -1.208 -4.679
C 0.278 -0.967 1.827
C 0.552 0.073 -3.212
C -0.398 -2.401 -2.141
O -0.513 0.012 -2.277
C 0.784 2.548 3.984

Rotational constants (GHz): 0.926, 0.217, 0.197

**C=C[C@H](C[C@@H](C=C)[N+](=O)[O-])c1ccncc1, C12H14N2O2**

30
C12H14N2O2
H -0.384 -1.950 -1.542
C -0.576 -0.473 1.085
H 2.792 -3.177 1.853
C 0.895 -0.308 -0.949
H -0.272 -1.390 -3.937
C 0.261 -0.785 -3.215
H -1.228 -1.195 0.590
O 0.229 2.765 0.904
H -1.163 1.204 -0.167
C 1.616 0.996 -2.830
H -3.515 1.534 -0.381
C 0.854 -0.594 0.535
H -0.576 -0.703 2.150
C 1.405 -1.959 0.842
C -1.193 0.904 0.877
C -2.578 1.004 1.430
C -3.627 1.313 0.672
C 1.617 0.764 -1.459
H 0.911 -2.798 0.362
C 0.200 -1.098 -1.864
O -0.193 1.790 2.795
H 2.171 1.830 -3.240
H 2.945 -1.358 2.146
N 0.954 0.244 -3.711
H -4.623 1.351 1.086
H 1.485 0.142 1.041
C 2.434 -2.177 1.657
H 2.164 1.424 -0.799
H -2.689 0.789 2.485
N -0.315 1.912 1.586

Rotational constants (GHz): 0.646, 0.401, 0.336